## Geometry, computed (isolated molecules, Å, at the energy minimum)

37
C13H24
H 0.03 2.66 -0.59
H -0.72 1.72 -3.18
C -0.79 -1.46 -0.55
H -0.76 -2.09 -1.45
H -0.73 2.92 0.96
H -1.68 0.21 -1.54
C 0.34 0.54 1.24
C 0.40 0.32 -1.87
H -2.99 2.63 -0.06
C 1.59 -2.64 3.11
H -0.52 -0.73 -3.59
C 0.38 -0.94 1.62
H 2.42 -2.77 3.79
H -2.25 2.40 -1.64
C 0.37 -1.81 0.37
C -2.11 2.87 -0.67
H 1.56 -0.51 3.36
C -0.77 0.02 -0.96
H 1.32 -1.68 -0.16
H -0.54 -1.16 2.19
C 0.37 -0.21 -3.28
H 0.26 1.14 2.15
H -1.73 -1.67 -0.04
C -0.81 0.89 0.30
H 0.67 -2.85 3.66
C 1.57 -1.23 2.53
C -0.84 2.39 0.01
H 0.31 -2.87 0.64
H -2.09 3.95 -0.82
H 1.29 -0.57 -3.71
H 2.49 -1.04 1.97
H 1.37 0.32 -1.40
C 0.25 1.27 -3.03
H 1.69 -3.39 2.32
H 1.30 0.81 0.77
H 1.09 1.90 -3.28
H -1.74 0.64 0.82
SMILES: CC[C@@H]1CC[C@H](C2CC2)[C@H](CC)C1

34
C11H21NO
C -2.55 -0.78 -0.59
H -1.36 -0.93 1.86
H 1.93 0.80 -2.99
C -1.07 -0.60 -0.24
O -0.14 0.69 3.54
H -4.00 -2.29 -1.14
H 1.18 2.23 -2.26
H 0.95 -1.46 2.45
H 1.42 -1.53 0.75
H -2.76 -0.20 -1.49
H 3.39 0.38 0.15
H -2.86 -2.82 0.09
H 3.18 1.99 -0.55
C 0.76 -1.04 1.46
H -1.30 1.32 0.68
H -1.05 1.41 -1.04
H -3.15 -0.34 0.21
C 3.01 0.92 -0.71
C 0.42 1.20 2.60
C -0.69 -1.29 1.06
C 1.21 1.13 -2.24
C 1.09 0.45 1.47
H 2.16 0.59 1.68
H 0.92 2.21 0.24
H 0.49 2.30 2.53
N 1.61 0.61 -0.94
H 0.23 0.76 -2.53
H -0.85 -2.37 0.99
C -0.73 0.88 -0.14
H -2.34 -2.69 -1.59
C 0.75 1.12 0.13
C -2.96 -2.23 -0.82
H 3.59 0.61 -1.58
H -0.47 -1.04 -1.05
SMILES: CC[C@@H]1CC[C@H](C=O)[C@@H](N(C)C)C1

39
C13H26
C -0.57 0.05 1.69
C -2.05 1.39 -1.08
C -1.64 -0.32 3.98
H -2.39 1.28 -0.05
H 2.47 -2.03 -1.55
C 0.31 -1.19 1.74
C 0.67 -1.68 0.34
H -2.90 1.24 -1.73
H -0.50 2.02 0.81
H 0.92 1.44 -1.13
C -0.69 0.56 -2.96
C 1.85 -1.17 -1.82
C -0.93 0.41 -1.45
H -2.57 -0.64 3.51
H -0.22 -2.07 -0.15
H -0.17 -1.99 2.30
H 2.18 -0.22 0.04
H 0.09 0.90 3.55
C 0.37 0.64 -0.63
H -1.90 0.17 4.92
C 1.30 -0.59 -0.52
H -1.06 -1.21 4.23
C 0.10 1.11 0.81
H 3.52 0.17 -2.04
H -1.62 0.41 -3.50
H -1.30 -0.60 -1.26
H -1.71 2.42 -1.21
H 2.10 0.66 -2.96
H -1.52 -0.23 1.23
H 0.04 -0.13 -3.35
C 2.68 -0.20 -2.64
H 1.23 -0.94 2.28
C -0.86 0.62 3.07
H 1.03 -1.58 -2.42
H -1.42 1.55 2.96
H 3.09 -0.68 -3.52
H 1.37 -2.52 0.42
H -0.35 1.58 -3.18
H 1.06 1.37 1.27
SMILES: CC[C@@H]1CC[C@@H](CC)[C@@H](C(C)C)C1

39
C13H26
H 1.37 1.12 -1.20
H -0.09 0.25 2.39
C -0.30 0.03 -0.39
H -0.52 2.12 0.03
H -2.43 2.00 1.56
H -0.79 -2.22 -1.85
C -2.77 -0.11 1.48
H -2.81 1.40 -0.03
C 2.10 -1.20 1.28
H -1.40 2.06 -2.02
H -2.25 -0.37 2.41
H 1.79 2.23 1.05
H 2.71 -1.10 2.17
H 2.17 1.24 2.44
C -0.74 1.17 0.54
C 1.20 0.17 -0.69
C 0.10 1.16 1.82
H -3.83 -0.01 1.72
H 1.99 -2.55 -0.43
H 2.77 -3.24 0.99
C -1.15 -0.08 -1.67
H -0.44 -0.91 0.15
H -2.66 -0.96 0.80
H -1.76 1.04 -3.41
H 0.19 -1.23 -2.94
H -0.09 1.32 -2.94
H 1.10 -1.48 1.63
C 2.06 0.16 0.58
C -0.80 -1.32 -2.48
C -1.09 1.16 -2.55
H 3.63 -2.06 0.01
H -0.20 2.00 2.46
H -2.19 -0.20 -1.34
C 2.65 -2.33 0.41
C -2.24 1.18 0.87
H -1.52 -1.48 -3.28
H 3.09 0.38 0.27
C 1.59 1.27 1.52
H 1.53 -0.61 -1.37
SMILES: CC[C@@H]1CC[C@H](CC)[C@@H](C(C)C)C1

39
C13H26
H -0.63 2.58 2.50
H -1.70 1.85 -1.04
H -0.87 -1.86 -1.42
C 1.72 -2.53 -0.97
H -2.65 -1.52 0.32
C 0.38 2.10 0.65
H -1.63 2.85 1.08
H 0.98 -2.04 0.98
H 2.56 1.96 0.51
H 1.93 1.99 2.16
H -1.42 -1.52 1.57
H 1.96 3.47 1.20
C -1.83 0.77 -1.02
H 2.05 -0.02 0.15
C -1.40 0.25 0.36
C 1.03 -0.23 -0.16
H -3.95 0.77 -0.58
H -3.43 -0.62 -1.52
C -3.28 0.45 -1.37
H 3.54 -1.36 -0.81
H -0.85 -3.14 -0.22
H 1.45 -3.59 -0.90
C 0.06 0.59 0.70
C -1.61 -1.26 0.52
H 3.40 -2.63 0.40
C 0.79 -1.74 -0.06
H -3.57 0.95 -2.29
H -2.05 0.74 1.09
H -1.17 0.37 -1.80
H 1.54 -2.24 -2.00
C -0.62 2.92 1.46
H -0.33 3.97 1.47
C 3.20 -2.37 -0.64
H 0.95 0.08 -1.20
C -0.67 -2.07 -0.36
H 3.81 -3.03 -1.26
C 1.79 2.39 1.15
H 0.32 2.42 -0.40
H 0.21 0.28 1.75
SMILES: CC[C@@H]1CC[C@H](CC)[C@H](C(C)C)C1

31
C10H20O
C -0.34 -1.42 0.30
H 0.87 -3.76 -0.89
H 1.23 2.70 1.35
H -0.51 0.93 1.81
H -0.15 1.59 -1.13
O 0.33 -0.94 -1.93
H -1.86 -0.26 -0.66
C -0.14 3.97 0.27
H -0.58 4.06 -0.72
C 0.82 -0.97 -0.59
H -0.96 3.84 0.98
H 1.70 3.04 -0.31
C -0.89 1.00 0.79
H 1.63 -1.69 -0.51
H -1.34 -2.67 -1.12
C 0.84 2.81 0.33
H -2.22 -0.68 1.01
C -1.43 -0.36 0.34
H 2.14 0.71 -0.83
H 0.36 4.91 0.51
H -0.38 -4.86 -0.33
H -1.70 1.73 0.79
C 0.25 1.47 -0.11
H 0.08 -1.53 1.31
H 1.78 0.30 0.84
H 0.61 -3.99 0.84
H 1.05 -0.64 -2.49
C -0.91 -2.77 -0.13
C 1.34 0.40 -0.16
H -1.73 -3.02 0.55
C 0.11 -3.91 -0.13
SMILES: CC[C@@H]1CC[C@@H](CC)[C@@H](O)C1